Calculated positions (Å) and forces (eV/Å, ±0.009), a distorted molecule. Atoms in the order of the SMILES, hydrogens last

Clc1ccc(C2CCC2)o1:

Energy above the relaxed shape: 0.158 eV

atom x y z Fx Fy Fz
Cl1 -1.715 0.549 3.767 -0.003 0.001 -0.010
C2 -1.483 -0.300 2.317 0.017 0.013 0.016
C3 -2.000 -1.462 1.859 -0.025 -0.031 -0.001
C4 -1.406 -1.650 0.567 -0.008 -0.007 0.015
C5 -0.582 -0.594 0.350 -0.012 -0.098 -0.100
C6 0.300 -0.193 -0.761 -0.122 -1.596 -1.703
C7 0.153 1.224 -1.377 0.006 -0.081 -0.077
C8 1.687 1.253 -1.553 -0.017 -0.002 -0.005
C9 1.783 0.156 -0.472 0.004 -0.073 -0.089
O10 -0.622 0.252 1.431 0.014 0.026 0.004
H11 -2.704 -2.090 2.373 0.010 0.008 -0.007
H12 -1.571 -2.469 -0.111 0.003 0.011 -0.002
H13 0.228 -1.028 -1.617 0.138 1.804 1.877
H14 -0.169 1.931 -0.615 -0.008 -0.004 0.018
H15 -0.476 1.325 -2.258 0.005 0.008 0.014
H16 1.978 0.871 -2.530 -0.002 0.001 0.008
H17 2.199 2.193 -1.369 0.009 0.006 0.003
H18 2.517 -0.636 -0.597 0.001 0.012 0.010
H19 1.879 0.590 0.521 -0.014 0.002 0.028